Bonds broken and formed, computed (isolated molecules, 298.15 K, bond dissociation enthalpies in kJ/mol, machine-learned potential, ±2 kJ/mol):

C#Cc1cc(CC)no1 + hydrogen, [H][H] -> acetylene, C#C + CCc1ccon1: ΔH -14.6 kJ/mol
  broken: C-C in C#Cc1cc(CC)no1 601.5, H-H in hydrogen, [H][H] 435.4
  formed: C-H in acetylene, C#C 557.2, C-H in CCc1ccon1 494.3